Computed conformers (gas phase, atoms numbered as in the SMILES, hydrogens last, from a machine-learned potential, ±0.4 kJ/mol):

**CCOC(C)(C)c1ccnc([C@H](NC)[C@H]2CCC[C@H]2/C=N\O)n1**

conformer: shape, energy above the lowest (kJ/mol)
- 1: C1-C2-O3-C4 176°; C2-O3-C4-C5 -66°; O3-C4-C7-C8 -2°; N10-C11-C12-N13 20°; C11-C12-N13-C14 79°, 0.00
- 2: C1-C2-O3-C4 116°; C2-O3-C4-C5 -60°; O3-C4-C7-C8 -2°; N10-C11-C12-N13 -159°; C11-C12-N13-C14 76°, 6.94
- 3: C1-C2-O3-C4 166°; C2-O3-C4-C5 53°; O3-C4-C7-C8 -26°; N10-C11-C12-N13 -130°; C11-C12-N13-C14 62°, 7.02
- 4: C1-C2-O3-C4 179°; C2-O3-C4-C5 -64°; O3-C4-C7-C8 -1°; N10-C11-C12-N13 -72°; C11-C12-N13-C14 -60°, 11.58
- 5: C1-C2-O3-C4 165°; C2-O3-C4-C5 52°; O3-C4-C7-C8 -23°; N10-C11-C12-N13 -96°; C11-C12-N13-C14 73°, 13.10

**CCOC(C)(C)c1ccnc([C@H](NC)[C@H]2CCC[C@@H]2/C=N/O)n1**

- 1: C1-C2-O3-C4 -68°; C2-O3-C4-C5 -158°; O3-C4-C7-C8 29°; N10-C11-C12-N13 38°; C11-C12-N13-C14 65°, 0.00
- 2: C1-C2-O3-C4 -113°; C2-O3-C4-C5 59°; O3-C4-C7-C8 -1°; N10-C11-C12-N13 -157°; C11-C12-N13-C14 73°, 0.69
- 3: C1-C2-O3-C4 69°; C2-O3-C4-C5 35°; O3-C4-C7-C8 -21°; N10-C11-C12-N13 -133°; C11-C12-N13-C14 62°, 1.09
- 4: C1-C2-O3-C4 162°; C2-O3-C4-C5 61°; O3-C4-C7-C8 143°; N10-C11-C12-N13 -140°; C11-C12-N13-C14 64°, 5.21
- 5: C1-C2-O3-C4 66°; C2-O3-C4-C5 41°; O3-C4-C7-C8 -37°; N10-C11-C12-N13 -156°; C11-C12-N13-C14 72°, 6.03

**CCOC(C)(C)c1ccnc([C@H](NC)[C@H]2CCC[C@@H]2/C=N\O)n1**

- 1: C1-C2-O3-C4 165°; C2-O3-C4-C5 171°; O3-C4-C7-C8 -26°; N10-C11-C12-N13 -133°; C11-C12-N13-C14 62°, 0.00
- 2: C1-C2-O3-C4 -171°; C2-O3-C4-C5 70°; O3-C4-C7-C8 -3°; N10-C11-C12-N13 46°; C11-C12-N13-C14 63°, 0.17
- 3: C1-C2-O3-C4 166°; C2-O3-C4-C5 172°; O3-C4-C7-C8 -26°; N10-C11-C12-N13 -132°; C11-C12-N13-C14 62°, 1.77
- 4: C1-C2-O3-C4 -174°; C2-O3-C4-C5 -56°; O3-C4-C7-C8 0°; N10-C11-C12-N13 -154°; C11-C12-N13-C14 70°, 7.07
- 5: C1-C2-O3-C4 -161°; C2-O3-C4-C5 -168°; O3-C4-C7-C8 175°; N10-C11-C12-N13 -152°; C11-C12-N13-C14 66°, 14.86

**CCOC(C)(C)c1ccnc([C@H](NC)[C@@H]2CCC[C@H]2/C=N\O)n1**

- 1: C1-C2-O3-C4 177°; C2-O3-C4-C5 59°; O3-C4-C7-C8 0°; N10-C11-C12-N13 45°; C11-C12-N13-C14 65°, 0.00
- 2: C1-C2-O3-C4 73°; C2-O3-C4-C5 34°; O3-C4-C7-C8 -4°; N10-C11-C12-N13 16°; C11-C12-N13-C14 76°, 8.02
- 3: C1-C2-O3-C4 -166°; C2-O3-C4-C5 -50°; O3-C4-C7-C8 18°; N10-C11-C12-N13 103°; C11-C12-N13-C14 -56°, 9.12
- 4: C1-C2-O3-C4 -173°; C2-O3-C4-C5 -56°; O3-C4-C7-C8 0°; N10-C11-C12-N13 -137°; C11-C12-N13-C14 -180°, 11.47
- 5: C1-C2-O3-C4 -150°; C2-O3-C4-C5 -174°; O3-C4-C7-C8 -179°; N10-C11-C12-N13 -126°; C11-C12-N13-C14 68°; hydrogen bond N13-H···O22 2.16 Å, 16.74

**N=C(Cc1ccc(F)cc1)C(N)=O**

- 1: N1-C2-C3-C4 0°; C2-C3-C4-C5 89°; N1-C2-C11-N12 -1°; C2-C11-N12-H21 1°, 0.00
- 2: N1-C2-C3-C4 -97°; C2-C3-C4-C5 -86°; N1-C2-C11-N12 7°; C2-C11-N12-H21 -177°, 4.63
- 3: N1-C2-C3-C4 102°; C2-C3-C4-C5 -83°; N1-C2-C11-N12 -10°; C2-C11-N12-H21 5°, 4.86

**CO/C=C(/C1CC1)[N+](=O)[O-]**

- 1: C1-O2-C3-C4 175°; C3-C4-C5-C6 -36°; C3-C4-N8-O9 -160°, 0.00
- 2: C1-O2-C3-C4 19°; C3-C4-C5-C6 -112°; C3-C4-N8-O9 -134°, 4.18